**Vibrations (computed, isolated molecules, harmonic)**

O=C(N[C@@]12CSCC[C@@H]1N[C@H]1CSCC[C@@H]12)c1ccnnc1, C15H20N4OS2

Frequencies (harmonic, cm-1): 25, 30, 58, 66, 79, 104, 133, 142, 159, 180, 200, 226, 256, 271, 286, 310, 329, 335, 376, 381, 391, 400, 417, 452, 470, 480, 521, 578, 592, 625, 648, 669, 677, 687, 712, 741, 753, 763, 774, 798, 812, 833, 843, 862, 892, 909, 918, 947, 949, 956, 977, 1001, 1009, 1015, 1041, 1056, 1063, 1070, 1082, 1107, 1109, 1110, 1139, 1145, 1165, 1173, 1182, 1191, 1204, 1213, 1236, 1244, 1265, 1276, 1298, 1308, 1317, 1324, 1328, 1337, 1350, 1362, 1372, 1376, 1382, 1406, 1414, 1437, 1455, 1460, 1469, 1473, 1478, 1478, 1487, 1489, 1555, 1592, 1632, 1730, 3007, 3015, 3024, 3030, 3035, 3046, 3053, 3058, 3066, 3074, 3079, 3100, 3110, 3122, 3131, 3179, 3196, 3218, 3543, 3564
Zero-point energy: 9.426 eV
Entropy at 298.15 K (vibrations below 60 cm^-1 counted as 60): 593.8 J/(mol K)
Rotational constants (GHz): 0.360, 0.159, 0.129

O=C(N[C@@]12CSCC[C@@H]1N[C@H]1CSCC[C@H]12)c1ccnnc1, C15H20N4OS2

Frequencies (harmonic, cm-1): 24, 29, 39, 70, 92, 94, 104, 153, 164, 171, 200, 232, 244, 265, 284, 304, 342, 358, 375, 378, 392, 411, 430, 456, 476, 484, 507, 559, 624, 631, 668, 679, 690, 701, 727, 744, 760, 768, 771, 776, 814, 818, 852, 867, 890, 906, 921, 935, 951, 956, 968, 980, 1007, 1014, 1035, 1046, 1050, 1071, 1071, 1096, 1111, 1121, 1127, 1145, 1147, 1161, 1171, 1180, 1196, 1213, 1241, 1246, 1258, 1260, 1291, 1294, 1313, 1319, 1324, 1334, 1339, 1350, 1358, 1375, 1379, 1386, 1400, 1405, 1463, 1468, 1472, 1477, 1485, 1486, 1495, 1502, 1547, 1592, 1633, 1733, 3001, 3032, 3039, 3046, 3050, 3057, 3058, 3066, 3076, 3077, 3105, 3110, 3114, 3122, 3124, 3177, 3198, 3218, 3542, 3618
Zero-point energy: 9.426 eV
Entropy at 298.15 K (vibrations below 60 cm^-1 counted as 60): 593.5 J/(mol K)
Rotational constants (GHz): 0.348, 0.168, 0.130

FC(F)(F)OCOCOCc1ccco1, C8H9F3O4

Frequencies (harmonic, cm-1): 3, 22, 28, 34, 54, 93, 138, 170, 220, 268, 318, 367, 432, 442, 472, 494, 606, 612, 622, 632, 644, 698, 756, 769, 834, 885, 887, 900, 933, 944, 961, 999, 1035, 1039, 1094, 1112, 1145, 1175, 1186, 1189, 1219, 1255, 1264, 1272, 1315, 1318, 1334, 1359, 1397, 1429, 1435, 1474, 1493, 1524, 1536, 1545, 1641, 3062, 3068, 3075, 3129, 3139, 3156, 3258, 3269, 3292
Zero-point energy: 4.802 eV
Entropy at 298.15 K (vibrations below 60 cm^-1 counted as 60): 500.8 J/(mol K)
Rotational constants (GHz): 1.989, 0.208, 0.204

CN(C)C[C@@H](O)[C@@H](N)O, C5H14N2O2

Frequencies (harmonic, cm-1): 60, 75, 152, 184, 246, 256, 282, 301, 316, 338, 412, 432, 444, 491, 543, 566, 649, 752, 841, 874, 883, 998, 1044, 1066, 1074, 1094, 1105, 1124, 1156, 1190, 1208, 1217, 1290, 1298, 1302, 1332, 1369, 1420, 1441, 1443, 1450, 1473, 1496, 1498, 1507, 1510, 1518, 1521, 1666, 2966, 2969, 2972, 3064, 3082, 3084, 3090, 3096, 3129, 3142, 3507, 3531, 3593, 3736
Zero-point energy: 5.633 eV
Entropy at 298.15 K (vibrations below 60 cm^-1 counted as 60): 412.5 J/(mol K)
Rotational constants (GHz): 2.236, 1.112, 0.996

CN(C)C[C@@H](O)[C@H](N)O, C5H14N2O2

Frequencies (harmonic, cm-1): 59, 90, 124, 146, 232, 254, 264, 287, 310, 380, 408, 421, 437, 480, 520, 569, 629, 673, 856, 873, 890, 943, 1052, 1069, 1077, 1103, 1114, 1124, 1137, 1188, 1196, 1235, 1304, 1309, 1312, 1340, 1358, 1380, 1385, 1445, 1464, 1472, 1482, 1496, 1500, 1510, 1514, 1520, 1677, 2959, 2963, 2974, 3026, 3041, 3082, 3087, 3089, 3130, 3134, 3512, 3596, 3667, 3770
Zero-point energy: 5.619 eV
Entropy at 298.15 K (vibrations below 60 cm^-1 counted as 60): 416.9 J/(mol K)
Rotational constants (GHz): 2.755, 0.899, 0.872

Nc1ccc([C@@H]2C(=O)OC[C@@H]2C(=O)O)cc1, C11H11NO4

Frequencies (harmonic, cm-1): 36, 47, 68, 73, 126, 136, 177, 205, 246, 288, 288, 370, 392, 416, 419, 454, 507, 542, 565, 613, 627, 648, 665, 688, 699, 734, 775, 815, 830, 837, 858, 894, 916, 955, 973, 1014, 1034, 1052, 1077, 1094, 1107, 1149, 1181, 1184, 1208, 1214, 1232, 1261, 1275, 1312, 1313, 1327, 1353, 1368, 1394, 1438, 1475, 1533, 1561, 1632, 1658, 1677, 1820, 1854, 3074, 3089, 3118, 3152, 3169, 3172, 3185, 3189, 3570, 3673, 3766
Zero-point energy: 5.755 eV
Entropy at 298.15 K (vibrations below 60 cm^-1 counted as 60): 493.3 J/(mol K)
Rotational constants (GHz): 0.767, 0.430, 0.339